Computed reaction energies (gas phase, 298.15 K, machine-learned potential, ±0.6 kcal/mol)

reaction: type | heat of reaction (kcal/mol) | ΔG (kcal/mol)
N#Cc1cnnc(N)n1 + O[N+](=O)[O-] (nitric acid) ⇌ N#Cc1nc(N)nnc1[N+](=O)[O-] + O (water): nitration of the aromatic ring with nitric acid | -19.4 | -18.4
N#Cc1cnnc(N)n1 + ClCl (chlorine) ⇌ N#Cc1nc(N)nnc1Cl + Cl (hydrogen chloride): chlorination of the aromatic ring | -26.0 | -25.5
N#Cc1cnnc(N)n1 + C (methane) ⇌ C#N (hydrogen cyanide) + Cc1cnnc(N)n1: exchange of groups with methane | 0.5 | -0.3
N#Cc1cnnc(N)n1 + O (water) ⇌ NC(=O)c1cnnc(N)n1: addition of water to the C≡N bond | -24.8 | -13.3
NC(=O)C1CCN=N1 + ClCl (chlorine) ⇌ NC(=O)C1N=NCC1Cl + Cl (hydrogen chloride): chlorination of a saturated carbon | -28.0 | -27.3
NC(=O)C1CCN=N1 + C (methane) ⇌ CC1CCN=N1 + NC=O (formamide): exchange of groups with methane | 8.4 | 6.1
NC(=O)C1CCN=N1 + O (water) ⇌ N (ammonia) + O=C(O)C1CCN=N1: hydrolysis of the C(=O)-N bond | 4.5 | 4.6
NC(=O)C1CCN=N1 + ClCl (chlorine) ⇌ NC(=O)C1CC(Cl)N=N1 + Cl (hydrogen chloride): chlorination of a saturated carbon | -28.0 | -27.3
CC#CC1=CCCC1 + BrBr (bromine) ⇌ CC#CC1(Br)CCCC1Br: addition of bromine to the C=C bond | -23.3 | -11.8
CC#CC1=CCCC1 + Cl (hydrogen chloride) ⇌ CC#CC1CCCC1Cl: addition of hydrogen chloride to the C=C bond | -10.3 | 0.5
CC#CC1=CCCC1 + [H][H] (hydrogen) ⇌ CC#CC1CCCC1 (propynylcyclopentane): hydrogenation of the C=C bond | -22.6 | -14.3
CC#CC1=CCCC1 + Br (hydrogen bromide) ⇌ CC#CC1(Br)CCCC1: addition of hydrogen bromide to the C=C bond | -11.7 | -0.7
CC#CC1=CCCC1 + O (water) ⇌ CC#CC1CCCC1O: addition of water to the C=C bond | -6.4 | 4.8
CC#CC1=CCCC1 + Br (hydrogen bromide) ⇌ CC#CC1CCCC1Br: addition of hydrogen bromide to the C=C bond | -12.1 | -1.4
CC#CC1=CCCC1 + C (methane) ⇌ C#CC1=CCCC1 + CC (ethane): exchange of groups with methane | 7.1 | 7.3
CC#CC1=CCCC1 + Cl (hydrogen chloride) ⇌ CC#CC1(Cl)CCCC1: addition of hydrogen chloride to the C=C bond | -9.4 | 1.5